Conformers, computed (isolated molecules, atoms numbered as in the SMILES, hydrogens last, from a machine-learned potential, ±0.4 kJ/mol)

C#CC[C@@H]1CC[C@H](P(C)C)CC1

conformer,shape,ΔE (kJ/mol)
1,C2-C3-C4-C5 -61°; C6-C7-P8-C9 169°; C3 on C4 axial; P8 on C7 equatorial,0.00
2,C2-C3-C4-C5 64°; C6-C7-P8-C9 169°; C3 on C4 axial; P8 on C7 equatorial,10.90
3,C2-C3-C4-C5 64°; C6-C7-P8-C9 54°; C3 on C4 axial; P8 on C7 equatorial,12.84
4,C2-C3-C4-C5 -65°; C6-C7-P8-C9 161°,16.91
5,C2-C3-C4-C5 66°; C6-C7-P8-C9 74°,17.78

COC/C=C(/C)OC(F)(F)F

conformer,shape,ΔE (kJ/mol)
1,C1-O2-C3-C4 178°; O2-C3-C4-C5 140°; C4-C5-O7-C8 92°; C5-O7-C8-F9 -62°,0.00
2,C1-O2-C3-C4 -73°; O2-C3-C4-C5 120°; C4-C5-O7-C8 -132°; C5-O7-C8-F9 -77°,0.02
3,C1-O2-C3-C4 72°; O2-C3-C4-C5 -114°; C4-C5-O7-C8 -132°; C5-O7-C8-F9 -77°,0.78
4,C1-O2-C3-C4 177°; O2-C3-C4-C5 131°; C4-C5-O7-C8 128°; C5-O7-C8-F9 -165°,2.17

COC/C=C(\C)OC(F)(F)F

conformer,shape,ΔE (kJ/mol)
1,C1-O2-C3-C4 -66°; O2-C3-C4-C5 -68°; C4-C5-O7-C8 -2°; C5-O7-C8-F9 -60°,0.00
2,C1-O2-C3-C4 -174°; O2-C3-C4-C5 -116°; C4-C5-O7-C8 3°; C5-O7-C8-F9 -63°,0.44
3,C1-O2-C3-C4 -174°; O2-C3-C4-C5 -88°; C4-C5-O7-C8 0°; C5-O7-C8-F9 -61°,0.59
4,C1-O2-C3-C4 72°; O2-C3-C4-C5 -116°; C4-C5-O7-C8 129°; C5-O7-C8-F9 -44°,0.77
5,C1-O2-C3-C4 -175°; O2-C3-C4-C5 -116°; C4-C5-O7-C8 129°; C5-O7-C8-F9 -164°,2.02

C=C[C@H](CF)OC/C=C\CN

conformer,shape,ΔE (kJ/mol)
1,C1-C2-C3-C4 -113°; C2-C3-C4-F5 -53°; C2-C3-O6-C7 -61°; C3-O6-C7-C8 -65°; O6-C7-C8-C9 133°,0.00
2,C1-C2-C3-C4 -118°; C2-C3-C4-F5 63°; C2-C3-O6-C7 -72°; C3-O6-C7-C8 175°; O6-C7-C8-C9 115°,5.65
3,C1-C2-C3-C4 -119°; C2-C3-C4-F5 172°; C2-C3-O6-C7 -78°; C3-O6-C7-C8 -178°; O6-C7-C8-C9 15°,6.15
4,C1-C2-C3-C4 -118°; C2-C3-C4-F5 -53°; C2-C3-O6-C7 -68°; C3-O6-C7-C8 -177°; O6-C7-C8-C9 -115°,6.62
5,C1-C2-C3-C4 -115°; C2-C3-C4-F5 176°; C2-C3-O6-C7 -70°; C3-O6-C7-C8 -171°; O6-C7-C8-C9 -27°,6.67

NS(=O)(=O)[C@]12CCCC[C@@H]1SCC2

conformer,shape,ΔE (kJ/mol)
1,H14-N1-S2-O3 159°; N1-S2-C5-C6 -160°; S2 on C5 axial; C13 on C5 equatorial; S11 on C10 equatorial,0.00
2,H14-N1-S2-O3 -139°; N1-S2-C5-C6 -48°; S2 on C5 axial; C13 on C5 equatorial; S11 on C10 equatorial,9.18
3,H14-N1-S2-O3 98°; N1-S2-C5-C6 104°; S2 on C5 axial; C13 on C5 equatorial; S11 on C10 equatorial,9.72
4,H14-N1-S2-O3 2°; N1-S2-C5-C6 -60°,27.88
5,H14-N1-S2-O3 162°; N1-S2-C5-C6 145°,29.02

Cc1cc2nn(C)nc2c(S(N)(=O)=O)c1C#N

conformer,shape,ΔE (kJ/mol)
1,C9-C10-S11-N12 -47°; C10-S11-N12-H25 59°; hydrogen bond N12-H···N8 2.29 Å,0.00
2,C9-C10-S11-N12 132°; C10-S11-N12-H25 70°,4.43
3,C9-C10-S11-N12 -130°; C10-S11-N12-H25 -104°,5.54